**Calculated conformers (gas phase, atoms numbered as in the SMILES, hydrogens last, machine-learned potential, ±0.1 kcal/mol)**

FC(F)(F)[C@@H]1CC[C@H]1S:

| conformer | shape | energy above the lowest (kcal/mol) |
| --- | --- | --- |
| 1 | F1-C2-C5-C6 170°; C7-C8-S9-H16 -180° | 0.00 |
| 2 | F1-C2-C5-C6 -66°; C7-C8-S9-H16 -73° | 0.98 |
| 3 | F1-C2-C5-C6 169°; C7-C8-S9-H16 170° | 1.42 |
| 4 | F1-C2-C5-C6 -71°; C7-C8-S9-H16 47° | 1.83 |
| 5 | F1-C2-C5-C6 49°; C7-C8-S9-H16 -69° | 1.85 |

FC(F)(F)[C@@H]1CC[C@@H]1c1ccccc1:

| conformer | shape | energy above the lowest (kcal/mol) |
| --- | --- | --- |
| 1 | F1-C2-C5-C6 -70°; C7-C8-C9-C10 164° | 0.00 |
| 2 | F1-C2-C5-C6 169°; C7-C8-C9-C10 -17° | 0.58 |

FC(F)(F)[C@@H]1CC[C@@H]1c1ccco1:

| conformer | shape | energy above the lowest (kcal/mol) |
| --- | --- | --- |
| 1 | F1-C2-C5-C6 174°; C7-C8-C9-C10 -3° | 0.00 |
| 2 | F1-C2-C5-C6 166°; C7-C8-C9-C10 144° | 0.11 |